Distorted molecules: calculated forces (eV/Å, ±0.009) and positions (Å); atoms in the order of the SMILES, hydrogens last

**C=C(O)/C=C/C#N**

Energy above the relaxed shape: 3.398 eV

| atom | Fx (eV/Å) | Fy (eV/Å) | Fz (eV/Å) | x (Å) | y (Å) | z (Å) |
| --- | --- | --- | --- | --- | --- | --- |
| C1 | 4.366 | -8.564 | -0.688 | -0.028 | 1.103 | 1.825 |
| C2 | -2.345 | 5.689 | 4.432 | 0.236 | 0.105 | 0.815 |
| O3 | 3.272 | -4.409 | 1.609 | 0.844 | -0.961 | 1.205 |
| C4 | 2.627 | -4.256 | 1.917 | -0.356 | 0.283 | -0.523 |
| C5 | -3.596 | 5.717 | -3.489 | -0.199 | -0.750 | -1.372 |
| C6 | 8.628 | -3.016 | 23.821 | -0.731 | -0.525 | -2.764 |
| N7 | -7.788 | 1.959 | -22.078 | -1.068 | -0.452 | -3.730 |
| H8 | -3.391 | 7.113 | -2.304 | -0.399 | 1.878 | 1.465 |
| H9 | -0.532 | 0.190 | -0.071 | 0.543 | 1.032 | 2.749 |
| H10 | -2.223 | 1.251 | -3.356 | 1.344 | -1.043 | 2.141 |
| H11 | -1.350 | 2.322 | -0.697 | -0.877 | 1.140 | -0.664 |
| H12 | 2.331 | -3.999 | 0.904 | 0.296 | -1.557 | -1.125 |

Bond to hydrogen, length, relaxed length, force on H away from its neighbour:
C1–H8 0.932 1.077 8.158
C1–H9 1.089 1.081 -0.352
O3–H10 1.064 0.960 -4.092
C4–H11 1.013 1.080 2.756
C5–H12 0.978 1.080 4.706

**C=CO[C@H](/C=C\[Si](C)(C)C)[N+](=O)[O-]**

Energy above the relaxed shape: 1.505 eV

| atom | Fx (eV/Å) | Fy (eV/Å) | Fz (eV/Å) | x (Å) | y (Å) | z (Å) |
| --- | --- | --- | --- | --- | --- | --- |
| C1 | -0.027 | 0.006 | -0.029 | -2.348 | -1.340 | -2.451 |
| C2 | 0.003 | 0.003 | -0.032 | -1.171 | -1.172 | -3.047 |
| O3 | 0.028 | 0.001 | 0.030 | 0.063 | -1.136 | -2.456 |
| C4 | -0.032 | 0.010 | -0.024 | 0.092 | -1.210 | -1.077 |
| C5 | 0.025 | 0.002 | -0.006 | 1.478 | -0.935 | -0.601 |
| C6 | -0.146 | -0.151 | 0.071 | 1.777 | -0.019 | 0.328 |
| Si7 | 1.411 | 1.294 | -0.587 | 0.632 | 1.160 | 1.249 |
| C8 | 0.427 | 0.380 | -0.498 | 1.740 | 2.284 | 2.242 |
| C9 | -0.151 | -0.128 | 0.057 | -0.355 | 2.185 | 0.036 |
| C10 | -3.837 | -4.300 | -3.445 | -0.307 | 0.417 | 2.549 |
| N11 | -0.022 | -0.006 | 0.041 | -0.277 | -2.634 | -0.627 |
| O12 | 0.008 | -0.002 | -0.017 | -0.925 | -2.717 | 0.405 |
| O13 | 0.016 | -0.014 | -0.027 | 0.131 | -3.560 | -1.297 |
| H14 | 0.020 | -0.001 | 0.012 | -3.232 | -1.335 | -3.069 |
| H15 | -0.004 | -0.004 | 0.026 | -2.476 | -1.498 | -1.392 |
| H16 | -0.006 | -0.004 | 0.021 | -1.066 | -1.042 | -4.114 |
| H17 | -0.002 | -0.003 | 0.009 | -0.665 | -0.587 | -0.606 |
| H18 | -0.004 | 0.025 | 0.000 | 2.234 | -1.548 | -1.080 |
| H19 | -0.018 | 0.030 | 0.019 | 2.835 | 0.057 | 0.569 |
| H20 | -0.018 | -0.054 | -0.003 | 2.346 | 1.717 | 2.948 |
| H21 | -0.038 | -0.034 | -0.020 | 1.153 | 3.006 | 2.811 |
| H22 | 0.109 | 0.108 | 0.110 | 2.417 | 2.844 | 1.594 |
| H23 | 0.021 | -0.052 | 0.056 | 0.307 | 2.708 | -0.656 |
| H24 | 0.010 | -0.003 | 0.000 | -0.937 | 2.935 | 0.574 |
| H25 | -0.007 | 0.021 | -0.013 | -1.054 | 1.595 | -0.558 |
| H26 | -0.995 | 1.331 | 1.305 | -1.139 | 0.894 | 2.944 |
| H27 | 1.056 | -0.781 | 1.511 | 0.078 | -0.373 | 3.104 |
| H28 | 2.176 | 2.329 | 1.432 | -1.136 | -0.488 | 1.841 |

Bond to hydrogen, length, relaxed length, force on H away from its neighbour:
C1–H14 1.079 1.079 -0.023
C1–H15 1.078 1.078 0.027
C2–H16 1.080 1.080 -0.022
C4–H17 1.088 1.088 0.004
C5–H18 1.085 1.085 -0.017
C6–H19 1.088 1.088 -0.011
C8–H20 1.090 1.090 0.016
C8–H21 1.091 1.091 -0.012
C8–H22 1.092 1.092 0.058
C9–H23 1.091 1.091 -0.048
C9–H24 1.091 1.091 -0.007
C9–H25 1.091 1.091 0.000
C10–H26 1.037 1.091 1.907
C10–H27 1.039 1.090 1.792
C10–H28 1.417 1.090 -3.476

**CCC[C@H](C(=O)O)c1ccc(N)cc1**

Energy above the relaxed shape: 0.467 eV

| atom | Fx (eV/Å) | Fy (eV/Å) | Fz (eV/Å) | x (Å) | y (Å) | z (Å) |
| --- | --- | --- | --- | --- | --- | --- |
| C1 | 0.014 | 0.010 | -0.008 | 2.784 | 2.850 | -1.452 |
| C2 | -0.030 | 0.011 | 0.012 | 2.362 | 1.389 | -1.501 |
| C3 | 0.009 | -0.083 | -0.021 | 1.173 | 1.107 | -0.593 |
| C4 | 0.211 | -0.183 | 0.280 | 0.714 | -0.349 | -0.639 |
| C5 | 4.991 | -5.740 | 5.945 | 0.182 | -0.694 | -2.011 |
| O6 | -5.550 | 6.812 | -6.352 | -0.388 | -0.011 | -2.672 |
| O7 | 0.325 | -0.895 | 0.028 | 0.445 | -1.972 | -2.351 |
| C8 | 0.031 | 0.023 | -0.023 | -0.369 | -0.646 | 0.378 |
| C9 | 0.006 | 0.005 | 0.021 | -0.148 | -1.549 | 1.414 |
| C10 | -0.010 | 0.009 | -0.002 | -1.125 | -1.806 | 2.366 |
| C11 | 0.004 | 0.019 | -0.033 | -2.361 | -1.164 | 2.300 |
| N12 | -0.009 | -0.015 | 0.033 | -3.328 | -1.371 | 3.287 |
| C13 | -0.014 | -0.016 | 0.012 | -2.591 | -0.261 | 1.259 |
| C14 | 0.019 | -0.035 | 0.027 | -1.608 | -0.009 | 0.313 |
| H15 | -0.010 | 0.001 | 0.011 | 3.634 | 3.041 | -2.106 |
| H16 | -0.001 | -0.005 | -0.003 | 3.067 | 3.140 | -0.440 |
| H17 | 0.004 | 0.002 | -0.003 | 1.966 | 3.497 | -1.766 |
| H18 | 0.003 | -0.011 | -0.002 | 3.200 | 0.752 | -1.207 |
| H19 | 0.013 | -0.001 | -0.010 | 2.105 | 1.119 | -2.528 |
| H20 | -0.015 | 0.036 | 0.000 | 0.336 | 1.747 | -0.875 |
| H21 | -0.005 | 0.015 | 0.006 | 1.430 | 1.348 | 0.441 |
| H22 | 0.003 | 0.031 | 0.048 | 1.558 | -1.011 | -0.439 |
| H23 | 0.029 | -0.015 | 0.052 | 0.023 | -2.116 | -3.208 |
| H24 | -0.004 | -0.001 | -0.005 | 0.804 | -2.060 | 1.481 |
| H25 | -0.002 | -0.006 | 0.005 | -0.928 | -2.506 | 3.168 |
| H26 | -0.003 | -0.001 | -0.005 | -4.271 | -1.188 | 2.985 |
| H27 | 0.001 | 0.010 | -0.006 | -3.261 | -2.262 | 3.749 |
| H28 | 0.003 | -0.002 | 0.003 | -3.545 | 0.245 | 1.193 |
| H29 | -0.011 | 0.024 | -0.006 | -1.813 | 0.683 | -0.493 |

Bond to hydrogen, length, relaxed length, force on H away from its neighbour:
C1–H15 1.089 1.089 -0.014
C1–H16 1.090 1.090 -0.004
C1–H17 1.089 1.089 -0.001
C2–H18 1.093 1.093 0.008
C2–H19 1.093 1.093 0.007
C3–H20 1.091 1.091 0.033
C3–H21 1.092 1.092 0.008
C4–H22 1.091 1.091 -0.008
O7–H23 0.966 0.966 -0.057
C9–H24 1.083 1.083 -0.003
C10–H25 1.083 1.083 0.007
N12–H26 1.007 1.007 0.004
N12–H27 1.006 1.006 -0.012
C13–H28 1.082 1.082 -0.004
C14–H29 1.082 1.082 0.022

**COCC/N=C/CCl**

Energy above the relaxed shape: 3.852 eV

| atom | Fx (eV/Å) | Fy (eV/Å) | Fz (eV/Å) | x (Å) | y (Å) | z (Å) |
| --- | --- | --- | --- | --- | --- | --- |
| C1 | -0.945 | 0.459 | 4.018 | -1.556 | 2.293 | -0.850 |
| O2 | 1.246 | -1.253 | -1.723 | -0.676 | 1.249 | -0.625 |
| C3 | 1.281 | 2.380 | -1.125 | 0.344 | 1.488 | 0.284 |
| C4 | 0.670 | 4.757 | 0.643 | 1.416 | 0.306 | 0.249 |
| N5 | -3.088 | -6.765 | -3.573 | 0.823 | -0.796 | 0.814 |
| C6 | 3.536 | 5.923 | 3.395 | 0.438 | -1.841 | -0.128 |
| C7 | 9.933 | 1.189 | 9.386 | -0.280 | -3.037 | 0.285 |
| Cl8 | 0.122 | -1.145 | -0.454 | 0.751 | -4.387 | -0.044 |
| H9 | -0.256 | 0.237 | -1.917 | -2.371 | 1.893 | -1.391 |
| H10 | -0.272 | -1.295 | -0.680 | -1.142 | 3.335 | -0.970 |
| H11 | 0.274 | 1.055 | -0.274 | -2.114 | 2.298 | 0.132 |
| H12 | 0.026 | -0.353 | 1.003 | -0.107 | 1.663 | 1.241 |
| H13 | -0.432 | -2.486 | 0.450 | 0.821 | 2.575 | 0.014 |
| H14 | -0.116 | -0.710 | 0.698 | 1.816 | 0.349 | -0.794 |
| H15 | -0.619 | -0.892 | -1.455 | 2.164 | 0.737 | 1.023 |
| H16 | -0.918 | -0.243 | 0.521 | 0.955 | -1.758 | -1.115 |
| H17 | 0.503 | 0.156 | -4.009 | -0.443 | -3.009 | 1.605 |
| H18 | -10.944 | -1.009 | -4.905 | -1.103 | -3.040 | -0.054 |

Bond to hydrogen, length, relaxed length, force on H away from its neighbour:
C1–H9 1.057 1.086 1.089
C1–H10 1.128 1.095 -1.224
C1–H11 1.129 1.095 -0.369
C3–H12 1.072 1.096 0.827
C3–H13 1.217 1.097 -2.489
C4–H14 1.118 1.096 -0.720
C4–H15 1.159 1.091 -1.702
C6–H16 1.117 1.093 -0.903
C7–H17 1.330 1.084 -4.036
C7–H18 0.890 1.087 11.991

**CC(C)c1cc(CF)[nH]n1**

Energy above the relaxed shape: 0.366 eV

| atom | Fx (eV/Å) | Fy (eV/Å) | Fz (eV/Å) | x (Å) | y (Å) | z (Å) |
| --- | --- | --- | --- | --- | --- | --- |
| C1 | -0.451 | -0.130 | -0.406 | -0.359 | 0.583 | 2.483 |
| C2 | 2.459 | 1.294 | 1.810 | 0.728 | 0.623 | 1.415 |
| C3 | 0.500 | 2.559 | -2.028 | 1.832 | -0.441 | 1.766 |
| C4 | -0.062 | -0.541 | -0.368 | 0.220 | 0.486 | 0.052 |
| C5 | -0.803 | -0.704 | -1.279 | -0.469 | -0.602 | -0.502 |
| C6 | 0.957 | -0.370 | 2.626 | -0.751 | -0.217 | -1.835 |
| C7 | 0.167 | -0.525 | -0.449 | -1.415 | -0.904 | -2.934 |
| F8 | -0.055 | 0.130 | -0.583 | -1.401 | -0.068 | -4.025 |
| N9 | 0.403 | 0.327 | 0.280 | -0.209 | 0.993 | -1.958 |
| N10 | -0.427 | 0.454 | -0.599 | 0.414 | 1.441 | -0.840 |
| H11 | -0.044 | -0.026 | 0.278 | -0.835 | -0.399 | 2.417 |
| H12 | -0.256 | 0.076 | -0.569 | 0.043 | 0.721 | 3.503 |
| H13 | 0.335 | -0.086 | 0.432 | -1.146 | 1.311 | 2.230 |
| H14 | -0.843 | -1.249 | -0.224 | 1.260 | 1.639 | 1.481 |
| H15 | -1.032 | -2.500 | 0.079 | 1.415 | -1.372 | 1.673 |
| H16 | -0.493 | 0.132 | 0.683 | 2.645 | -0.402 | 1.000 |
| H17 | 0.235 | 0.127 | 0.725 | 2.239 | -0.287 | 2.737 |
| H18 | 0.077 | 0.627 | -0.070 | -0.713 | -1.576 | -0.068 |
| H19 | -0.002 | 0.200 | -0.043 | -0.914 | -1.843 | -3.194 |
| H20 | -0.716 | -0.143 | 0.098 | -2.433 | -1.122 | -2.692 |
| H21 | 0.051 | 0.351 | -0.395 | -0.213 | 1.548 | -2.781 |

Bond to hydrogen, length, relaxed length, force on H away from its neighbour:
C1–H11 1.093 1.091 0.026
C1–H12 1.105 1.090 -0.609
C1–H13 1.102 1.088 -0.395
C2–H14 1.149 1.091 -1.508
C3–H15 1.024 1.091 2.685
C3–H16 1.118 1.090 -0.822
C3–H17 1.064 1.090 0.770
C5–H18 1.094 1.075 -0.603
C7–H19 1.096 1.089 -0.162
C7–H20 1.069 1.090 0.733
N9–H21 0.993 1.002 0.524

**O=C=C(CBr)CC(=O)O**

Energy above the relaxed shape: 1.131 eV

| atom | Fx (eV/Å) | Fy (eV/Å) | Fz (eV/Å) | x (Å) | y (Å) | z (Å) |
| --- | --- | --- | --- | --- | --- | --- |
| O1 | -0.331 | -0.030 | 0.090 | 0.963 | -2.008 | -2.415 |
| C2 | 0.389 | 0.467 | 0.337 | 0.413 | -1.310 | -1.664 |
| C3 | -1.627 | -2.003 | -1.388 | -0.115 | -0.464 | -0.789 |
| C4 | -0.536 | -4.672 | 2.026 | -1.595 | -0.452 | -0.597 |
| Br5 | -1.440 | 2.901 | -1.428 | -2.514 | 0.975 | -1.200 |
| C6 | 4.068 | 2.227 | -0.850 | 0.662 | 0.497 | -0.080 |
| C7 | 3.082 | 5.717 | -5.234 | 0.745 | 0.360 | 1.414 |
| O8 | -4.592 | -6.780 | 5.266 | 0.194 | -0.387 | 2.031 |
| O9 | 1.155 | 0.681 | 1.616 | 1.512 | 1.317 | 1.926 |
| H10 | 0.539 | -0.153 | -1.143 | -1.833 | -0.481 | 0.508 |
| H11 | 1.361 | 1.672 | 0.649 | -2.140 | -1.401 | -1.019 |
| H12 | -1.839 | -0.271 | 0.616 | 1.775 | 0.518 | -0.448 |
| H13 | -0.138 | -0.120 | 0.643 | 0.363 | 1.510 | -0.400 |
| H14 | -0.093 | 0.364 | -1.197 | 1.560 | 1.131 | 2.900 |

Bond to hydrogen, length, relaxed length, force on H away from its neighbour:
C4–H10 1.131 1.084 -1.227
C4–H11 1.173 1.083 -2.219
C6–H12 1.172 1.089 -1.944
C6–H13 1.104 1.094 -0.259
O9–H14 0.993 0.966 -1.247

**Cc1ccc([SiH2]C[N+](=O)[O-])cc1**

Energy above the relaxed shape: 0.372 eV

| atom | Fx (eV/Å) | Fy (eV/Å) | Fz (eV/Å) | x (Å) | y (Å) | z (Å) |
| --- | --- | --- | --- | --- | --- | --- |
| C1 | -0.993 | -1.268 | -0.414 | 2.286 | 2.940 | 0.736 |
| C2 | 1.865 | 2.634 | 0.454 | 1.283 | 1.841 | 0.293 |
| C3 | -0.118 | -1.522 | -1.677 | 1.436 | 1.332 | -0.957 |
| C4 | -0.655 | -0.798 | -1.250 | 0.546 | 0.359 | -1.406 |
| C5 | 1.390 | 0.730 | -0.028 | -0.569 | -0.054 | -0.642 |
| Si6 | -0.956 | -0.138 | -0.551 | -1.710 | -1.360 | -1.182 |
| C7 | 3.027 | 1.140 | -0.349 | -1.389 | -3.008 | -0.290 |
| N8 | -0.570 | -0.038 | 0.435 | -1.147 | -2.733 | 1.141 |
| O9 | -0.303 | 0.030 | -0.395 | -0.040 | -2.907 | 1.631 |
| O10 | 0.212 | -0.023 | 0.118 | -2.123 | -2.294 | 1.749 |
| C11 | -1.327 | -0.637 | 1.149 | -0.677 | 0.551 | 0.604 |
| C12 | -0.036 | 0.593 | 1.457 | 0.220 | 1.478 | 1.073 |
| H13 | 0.110 | 0.115 | 1.170 | 2.269 | 3.005 | 1.791 |
| H14 | -0.322 | 0.382 | -0.378 | 2.041 | 3.913 | 0.355 |
| H15 | 0.434 | -0.185 | -0.178 | 3.283 | 2.701 | 0.420 |
| H16 | -0.073 | 0.157 | 0.275 | 2.260 | 1.596 | -1.613 |
| H17 | 0.183 | 0.586 | 0.863 | 0.650 | -0.109 | -2.414 |
| H18 | 0.436 | -0.043 | -0.155 | -3.138 | -1.019 | -0.876 |
| H19 | -0.080 | -0.094 | 0.403 | -1.517 | -1.578 | -2.653 |
| H20 | -1.646 | -1.293 | 0.084 | -2.186 | -3.652 | -0.418 |
| H21 | -0.512 | 0.105 | 0.073 | -0.452 | -3.462 | -0.657 |
| H22 | 0.126 | 0.170 | -0.230 | -1.483 | 0.240 | 1.275 |
| H23 | -0.192 | -0.605 | -0.878 | 0.141 | 1.947 | 2.080 |

Bond to hydrogen, length, relaxed length, force on H away from its neighbour:
C1–H13 1.057 1.088 1.173
C1–H14 1.073 1.091 0.554
C1–H15 1.073 1.088 0.497
C3–H16 1.086 1.082 -0.183
C4–H17 1.116 1.084 -1.008
Si6–H18 1.500 1.473 -0.457
Si6–H19 1.500 1.476 -0.392
C7–H20 1.033 1.088 2.066
C7–H21 1.104 1.086 -0.502
C11–H22 1.094 1.082 -0.282
C12–H23 1.114 1.082 -1.035